# Bond lengths and angles, calculated (isolated molecules, atoms numbered as in the SMILES, hydrogens last)

## COC(=O)CNc1cccc(C)c1

bond: length (Å)
C1-O2: 1.434
O2-C3: 1.335
C3=O4: 1.205
C3-C5: 1.507
C5-N6: 1.435
N6-C7: 1.387
C7:C8: 1.397
C8:C9: 1.392
C9:C10: 1.386
C10:C11: 1.398
C11-C12: 1.503
C11:C13: 1.387
C13:C7: 1.401
C1-H14: 1.086
C1-H15: 1.086
C1-H16: 1.083
C5-H17: 1.098
C5-H18: 1.091
N6-H19: 1.008
C8-H20: 1.080
C9-H21: 1.081
C10-H22: 1.082
C12-H23: 1.088
C12-H24: 1.088
C12-H25: 1.091
C13-H26: 1.084

angle: value (degrees)
C1-O2-C3: 114.6
O2-C3-O4: 124.3
O2-C3-C5: 111.0
O4-C3-C5: 124.7
C3-C5-N6: 109.2
C5-N6-C7: 120.1
N6-C7-C8: 121.9
N6-C7-C13: 119.2
C8-C7-C13: 118.9
C7-C8-C9: 119.7
C8-C9-C10: 121.1
C9-C10-C11: 119.9
C10-C11-C12: 120.6
C10-C11-C13: 119.1

## CC(C)c1cccc2cc(B(O)O)c(S(C)(=O)=O)cc12

bond: length (Å)
C1-C2: 1.531
C2-C3: 1.531
C2-C4: 1.517
C4:C5: 1.378
C5:C6: 1.410
C6:C7: 1.368
C7:C8: 1.414
C8:C9: 1.417
C9:C10: 1.380
C10-B11: 1.584
B11-O12: 1.352
B11-O13: 1.367
C10:C14: 1.430
C14-S15: 1.770
S15-C16: 1.765
S15=O17: 1.445
S15=O18: 1.432
C14:C19: 1.372
C19:C20: 1.417
C20:C4: 1.430
C20:C8: 1.420
C1-H21: 1.090
C1-H22: 1.088
C1-H23: 1.090
C2-H24: 1.093
C3-H25: 1.088
C3-H26: 1.089
C3-H27: 1.090
C5-H28: 1.082
C6-H29: 1.081
C7-H30: 1.082
C9-H31: 1.082
O12-H32: 0.970
O13-H33: 0.960
C16-H34: 1.086
C16-H35: 1.088
C16-H36: 1.086
C19-H37: 1.076

angle: value (degrees)
C1-C2-C3: 112.0
C1-C2-C4: 113.6
C3-C2-C4: 113.2
C2-C4-C5: 118.2
C2-C4-C20: 124.1
C5-C4-C20: 117.7
C4-C5-C6: 122.5
C5-C6-C7: 120.1
C6-C7-C8: 119.8
C7-C8-C9: 120.3
C7-C8-C20: 120.0
C9-C8-C20: 119.7
C8-C9-C10: 123.7
C9-C10-B11: 115.6

## C=C[C@H]1C(=O)NC(=O)[C@H]1N

bond: length (Å)
C1=C2: 1.331
C2-C3: 1.506
C3-C4: 1.521
C4=O5: 1.203
C4-N6: 1.387
N6-C7: 1.383
C7=O8: 1.204
C7-C9: 1.529
C9-N10: 1.443
C9-C3: 1.545
C1-H11: 1.081
C1-H12: 1.080
C2-H13: 1.083
C3-H14: 1.089
N6-H15: 1.008
C9-H16: 1.093
N10-H17: 1.012
N10-H18: 1.013

angle: value (degrees)
C1-C2-C3: 125.9
C2-C3-C4: 111.3
C2-C3-C9: 112.3
C4-C3-C9: 103.5
C3-C4-O5: 127.9
C3-C4-N6: 107.3
O5-C4-N6: 124.7
C4-N6-C7: 114.0
N6-C7-O8: 126.0
N6-C7-C9: 106.8
O8-C7-C9: 127.2
C7-C9-N10: 115.9
C7-C9-C3: 103.5
N10-C9-C3: 115.3

## C[Si](C)(C)COC(=N)Cc1ccc(N)cc1

bond: length (Å)
C1-Si2: 1.865
Si2-C3: 1.865
Si2-C4: 1.867
Si2-C5: 1.884
C5-O6: 1.441
O6-C7: 1.348
C7=N8: 1.267
C7-C9: 1.512
C9-C10: 1.500
C10:C11: 1.393
C11:C12: 1.389
C12:C13: 1.396
C13-N14: 1.396
C13:C15: 1.396
C15:C16: 1.388
C16:C10: 1.394
C1-H17: 1.091
C1-H18: 1.091
C1-H19: 1.090
C3-H20: 1.091
C3-H21: 1.091
C3-H22: 1.091
C4-H23: 1.091
C4-H24: 1.091
C4-H25: 1.091
C5-H26: 1.093
C5-H27: 1.093
N8-H28: 1.016
C9-H29: 1.091
C9-H30: 1.091
C11-H31: 1.083
C12-H32: 1.082
N14-H33: 1.006
N14-H34: 1.006
C15-H35: 1.082
C16-H36: 1.083

angle: value (degrees)
C1-Si2-C3: 110.4
C1-Si2-C4: 110.8
C1-Si2-C5: 108.3
C3-Si2-C4: 110.7
C3-Si2-C5: 109.2
C4-Si2-C5: 107.4
Si2-C5-O6: 107.6
C5-O6-C7: 116.0
O6-C7-N8: 121.7
O6-C7-C9: 109.6
N8-C7-C9: 128.7
C7-C9-C10: 113.9
C9-C10-C11: 121.2
C9-C10-C16: 120.9